# Calculated conformers of CCC(F)(F)[C@H]1CC[C@H](NC(=O)c2cccs2)O1 (gas phase, atoms numbered as in the SMILES, hydrogens last, ±0.004 eV)

| conformer | shape | ΔE (eV) |
| --- | --- | --- |
| 1 | C1-C2-C3-F4 65°; C2-C3-C6-C7 -167°; C8-C9-N10-C11 80°; C9-N10-C11-O12 -11°; N10-C11-C13-C14 8° | 0.000 |
| 2 | C1-C2-C3-F4 64°; C2-C3-C6-C7 -168°; C8-C9-N10-C11 78°; C9-N10-C11-O12 -9°; N10-C11-C13-C14 -170° | 0.001 |
| 3 | C1-C2-C3-F4 180°; C2-C3-C6-C7 -171°; C8-C9-N10-C11 -62°; C9-N10-C11-O12 8°; N10-C11-C13-C14 -10° | 0.015 |
| 4 | C1-C2-C3-F4 -180°; C2-C3-C6-C7 -170°; C8-C9-N10-C11 81°; C9-N10-C11-O12 -9°; N10-C11-C13-C14 5° | 0.079 |